# Heats of reaction, computed (isolated molecules, 298.15 K, machine-learned potential, ±2 kJ/mol)

reaction	reaction enthalpy (kJ/mol)	Gibbs energy of reaction (kJ/mol)	log10 K
NC(=O)C1=NNCC1 + hydrogen, [H][H] = NC(=O)C1CCNN1	-40	-4	0.7
NC(=O)C1=NNCC1 + chlorine, ClCl = NC(=O)C1=NNCC1Cl + hydrogen chloride, Cl	-117	-114	20.0
NC(=O)C1=NNCC1 + water, O = ammonia, N + O=C(O)C1=NNCC1	17	19	-3.4
NC(=O)C1=NNCC1 + chlorine, ClCl = NC(=O)C1=NNC(Cl)C1 + hydrogen chloride, Cl	-140	-137	24.1
NC(=O)C1=NNCC1 + methane, C = CC1=NNCC1 + formamide, NC=O	40	31	-5.5